**Computed conformers of CC(=O)N/C=C\[C@H](C=O)c1ccc(F)cc1 (isolated molecules, atoms numbered as in the SMILES, hydrogens last, machine-learned potential, ±0.4 kJ/mol)**

conformer	shape	relative energy (kJ/mol)
1	C1-C2-N4-C5 -177°; C2-N4-C5-C6 -176°; C5-C6-C7-C8 -67°; C6-C7-C8-O9 94°; C6-C7-C10-C11 -132°; hydrogen bond N4-H···O9 2.06 Å	0.00
2	C1-C2-N4-C5 180°; C2-N4-C5-C6 178°; C5-C6-C7-C8 62°; C6-C7-C8-O9 -99°; C6-C7-C10-C11 172°; hydrogen bond N4-H···O9 2.11 Å	4.57
3	C1-C2-N4-C5 177°; C2-N4-C5-C6 179°; C5-C6-C7-C8 172°; C6-C7-C8-O9 -2°; C6-C7-C10-C11 -134°	7.93
4	C1-C2-N4-C5 179°; C2-N4-C5-C6 179°; C5-C6-C7-C8 173°; C6-C7-C8-O9 -3°; C6-C7-C10-C11 49°	7.97
5	C1-C2-N4-C5 176°; C2-N4-C5-C6 -180°; C5-C6-C7-C8 173°; C6-C7-C8-O9 -3°; C6-C7-C10-C11 -132°	8.27